Conformers, computed (isolated molecules, atoms numbered as in the SMILES, hydrogens last, ±0.1 kcal/mol)

**COc1c(C(F)F)ccnc1[C@@](O)(C(=O)O)[C@H]1CS1**

| conformer | shape | relative energy (kcal/mol) |
| --- | --- | --- |
| 1 | C1-O2-C3-C4 72°; C3-C4-C5-F6 143°; N10-C11-C12-O13 106°; C11-C12-O13-H26 -146°; C11-C12-C14-O15 59°; hydrogen bond O16-H···O13 1.94 Å | 0.00 |
| 2 | C1-O2-C3-C4 -72°; C3-C4-C5-F6 93°; N10-C11-C12-O13 -11°; C11-C12-O13-H26 10°; C11-C12-C14-O15 52°; hydrogen bond O13-H···N10 1.83 Å; hydrogen bond O16-H···O13 1.87 Å | 0.03 |
| 3 | C1-O2-C3-C4 -88°; C3-C4-C5-F6 86°; N10-C11-C12-O13 107°; C11-C12-O13-H26 -170°; C11-C12-C14-O15 49° | 0.05 |
| 4 | C1-O2-C3-C4 -93°; C3-C4-C5-F6 -56°; N10-C11-C12-O13 102°; C11-C12-O13-H26 160°; C11-C12-C14-O15 -133° | 1.39 |
| 5 | C1-O2-C3-C4 59°; C3-C4-C5-F6 52°; N10-C11-C12-O13 116°; C11-C12-O13-H26 52°; C11-C12-C14-O15 32°; hydrogen bond O16-H···O13 2.06 Å | 2.23 |

**COc1c(C(N)=O)c(F)c(N)c(NO)c1C(F)F**

| conformer | shape | relative energy (kcal/mol) |
| --- | --- | --- |
| 1 | C1-O2-C3-C4 83°; C3-C4-C5-N6 45°; C4-C5-N6-H22 -172°; C8-C10-N11-H24 15°; C10-C12-N13-O14 58°; hydrogen bond N11-H···O14 2.12 Å | 0.00 |
| 2 | C1-O2-C3-C4 82°; C3-C4-C5-N6 46°; C4-C5-N6-H22 -18°; C8-C10-N11-H24 -146°; C10-C12-N13-O14 79° | 0.08 |
| 3 | C1-O2-C3-C4 78°; C3-C4-C5-N6 47°; C4-C5-N6-H22 -172°; C8-C10-N11-H24 139°; C10-C12-N13-O14 60°; hydrogen bond N11-H···O14 2.15 Å | 0.58 |
| 4 | C1-O2-C3-C4 78°; C3-C4-C5-N6 47°; C4-C5-N6-H22 -20°; C8-C10-N11-H24 -12°; C10-C12-N13-O14 -59°; hydrogen bond N11-H···O14 2.14 Å | 0.60 |